Computed conformers of C=Cc1noc(CCC)n1 (gas phase, atoms numbered as in the SMILES, hydrogens last, ±0.4 kJ/mol)

| conformer | shape | energy above the lowest (kJ/mol) |
| --- | --- | --- |
| 1 | C1-C2-C3-N4 -180°; O5-C6-C7-C8 -61°; C6-C7-C8-C9 -60° | 0.00 |
| 2 | C1-C2-C3-N4 180°; O5-C6-C7-C8 145°; C6-C7-C8-C9 -65° | 0.14 |
| 3 | C1-C2-C3-N4 -179°; O5-C6-C7-C8 -103°; C6-C7-C8-C9 63° | 0.47 |
| 4 | C1-C2-C3-N4 180°; O5-C6-C7-C8 -87°; C6-C7-C8-C9 -179° | 0.72 |
| 5 | C1-C2-C3-N4 -1°; O5-C6-C7-C8 -86°; C6-C7-C8-C9 -179° | 8.15 |